Calculated geometry and vibrations of CS(=O)(=O)c1nc(S)nc(CCc2cnccn2)c1CN, C12H15N5O2S2 (isolated molecules, Å, at the energy minimum):

36
C12H15N5O2S2
C -3.868 1.695 -1.846
S -3.462 0.841 -0.362
O -4.468 -0.148 -0.110
O -3.151 1.808 0.653
C -1.935 -0.014 -0.755
N -1.542 0.090 -2.019
C -0.399 -0.530 -2.308
S 0.102 -0.395 -3.984
N 0.366 -1.207 -1.458
C -0.051 -1.291 -0.191
C 0.848 -2.058 0.743
C 2.325 -1.848 0.439
C 2.741 -0.404 0.525
C 3.871 0.058 -0.158
N 4.289 1.317 -0.093
C 3.556 2.137 0.666
C 2.429 1.695 1.340
N 2.016 0.426 1.275
C -1.252 -0.704 0.241
C -1.697 -0.749 1.686
N -1.100 0.292 2.517
H -3.079 2.398 -2.088
H -4.019 0.979 -2.646
H -4.794 2.214 -1.602
H 1.213 -1.117 -3.811
H 0.641 -1.778 1.772
H 0.614 -3.121 0.644
H 2.914 -2.427 1.154
H 2.563 -2.224 -0.554
H 4.447 -0.619 -0.777
H 3.877 3.168 0.732
H 1.839 2.373 1.943
H -1.448 -1.725 2.100
H -2.779 -0.661 1.745
H -0.103 0.348 2.335
H -1.505 1.182 2.253

Frequencies (harmonic, cm-1): 16, 23, 32, 46, 76, 107, 120, 133, 134, 157, 194, 199, 217, 237, 260, 268, 279, 300, 307, 340, 346, 385, 391, 415, 433, 465, 487, 491, 532, 536, 561, 604, 628, 644, 671, 731, 761, 770, 799, 822, 829, 846, 899, 924, 933, 942, 954, 961, 976, 983, 990, 1014, 1038, 1052, 1082, 1112, 1147, 1161, 1173, 1184, 1200, 1218, 1234, 1251, 1261, 1290, 1324, 1353, 1362, 1366, 1372, 1379, 1396, 1411, 1416, 1441, 1450, 1457, 1471, 1479, 1513, 1526, 1572, 1582, 1595, 1627, 1687, 2723, 3043, 3052, 3070, 3072, 3108, 3130, 3139, 3171, 3175, 3177, 3198, 3199, 3471, 3562
Zero-point energy: 7.479 eV
Entropy at 298.15 K (vibrations below 60 cm^-1 counted as 60): 608.0 J/(mol K)
Rotational constants (GHz): 0.382, 0.194, 0.163